Computed forces (±0.2 kcal/mol/Å), one bond to hydrogen stretched or pressed. Atoms in the order of the SMILES, hydrogens last

| molecule | bond | relaxed length (Å) | length (Å) | force on H, away from its neighbour (kcal/mol/Å) | energy above the relaxed shape (kcal/mol) |
| --- | --- | --- | --- | --- | --- |
| CC[C@H](O)[C@@H](O)c1ccc(C(F)(F)F)cc1 | C1–H17 | 1.087 | 1.196 | -61.9 | 3.7 |